Relaxed molecules, calculated positions (nm). Atoms in the order of the SMILES, hydrogens last

# CC(=O)[C@H]1CC[C@@H]1[S@](C)=O

{"atoms": ["C", "C", "O", "C", "C", "C", "C", "S", "C", "O", "H", "H", "H", "H", "H", "H", "H", "H", "H", "H", "H", "H"],
 "positions": [[-0.051, -0.1738, -0.2781], [0.0033, -0.1553, -0.139], [0.0625, -0.2431, -0.0802], [-0.0236, -0.0217, -0.075], [-0.1657, -0.0023, -0.0145], [-0.1, 0.0654, 0.1078], [0.0345, 0.0035, 0.0648], [0.1784, 0.1117, 0.0646], [0.1836, 0.1366, 0.2423], [0.1333, 0.2401, 0.0049], [-0.1543, -0.1392, -0.2836], [0.0072, -0.1127, -0.3471], [-0.0444, -0.2781, -0.3074], [-0.0001, 0.0602, -0.1433], [-0.2106, -0.098, 0.0115], [-0.236, 0.0568, -0.0725], [-0.0968, 0.1738, 0.096], [-0.1377, 0.0391, 0.2061], [0.0609, -0.0898, 0.1146], [0.2047, 0.0417, 0.2913], [0.2634, 0.2076, 0.2622], [0.0882, 0.1776, 0.2749]]}

Bonds of each atom but hydrogen, with their lengths:
C1: C2 0.1505, H11 0.1091, H12 0.1090, H13 0.1085
C2: C1 0.1505, O3 0.1211, C4 0.1506
O3: C2 0.1211
C4: C2 0.1506, C5 0.1557, C7 0.1535, H14 0.1092
C5: C4 0.1557, C6 0.1545, H15 0.1089, H16 0.1086
C6: C5 0.1545, C7 0.1542, H17 0.1091, H18 0.1085
C7: C4 0.1535, C6 0.1542, S8 0.1800, H19 0.1090
S8: C7 0.1800, C9 0.1795, O10 0.1486
C9: S8 0.1795, H20 0.1089, H21 0.1087, H22 0.1088
O10: S8 0.1486

# FC(F)(F)c1ccc([C@H]2CC[C@H]2[C@H]2CO2)cc1

{"atoms": ["F", "C", "F", "F", "C", "C", "C", "C", "C", "C", "C", "C", "C", "C", "O", "C", "C", "H", "H", "H", "H", "H", "H", "H", "H", "H", "H", "H", "H", "H"],
 "positions": [[0.1014, 0.3743, -0.3129], [0.0968, 0.4022, -0.1815], [-0.0065, 0.4851, -0.1635], [0.2083, 0.4705, -0.1528], [0.0843, 0.2779, -0.099], [0.1985, 0.2124, -0.0543], [0.1858, 0.0949, 0.0185], [0.0605, 0.0407, 0.0475], [0.051, -0.088, 0.1236], [-0.0639, -0.1145, 0.2236], [-0.0647, -0.2619, 0.1783], [0.01, -0.2199, 0.0496], [-0.0776, -0.1987, -0.0702], [-0.186, -0.2902, -0.1052], [-0.2143, -0.1627, -0.0466], [-0.0531, 0.1078, 0.0015], [-0.0415, 0.2255, -0.0712], [0.2961, 0.2536, -0.0753], [0.2747, 0.0446, 0.0543], [0.1464, -0.1062, 0.1734], [-0.0437, -0.093, 0.3283], [-0.1557, -0.0648, 0.1933], [-0.0019, -0.3247, 0.241], [-0.1621, -0.3088, 0.1663], [0.0941, -0.2824, 0.0194], [-0.0323, -0.1424, -0.1512], [-0.2066, -0.3751, -0.0413], [-0.216, -0.3002, -0.2087], [-0.1515, 0.0676, 0.0214], [-0.13, 0.2767, -0.1059]]}

Bonds of each atom but hydrogen, with their lengths:
F1: C2 0.1344
C2: F1 0.1344, F3 0.1337, F4 0.1339, C5 0.1497
F3: C2 0.1337
F4: C2 0.1339
C5: C2 0.1497, C6 0.1390, C17 0.1391
C6: C5 0.1390, C7 0.1388, H18 0.1080
C7: C6 0.1388, C8 0.1396, H19 0.1082
C8: C7 0.1396, C9 0.1498, C16 0.1397
C9: C8 0.1498, C10 0.1546, C12 0.1567, H20 0.1091
C10: C9 0.1546, C11 0.1542, H21 0.1088, H22 0.1087
C11: C10 0.1542, C12 0.1546, H23 0.1087, H24 0.1088
C12: C9 0.1567, C11 0.1546, C13 0.1499, H25 0.1090
C13: C12 0.1499, C14 0.1461, O15 0.1433, H26 0.1085
C14: C13 0.1461, O15 0.1431, H27 0.1082, H28 0.1082
O15: C13 0.1433, C14 0.1431
C16: C8 0.1397, C17 0.1388, H29 0.1081
C17: C5 0.1391, C16 0.1388, H30 0.1080

# N#C[C@H](CC=O)Cc1ccc(F)cc1

{"atoms": ["N", "C", "C", "C", "C", "O", "C", "C", "C", "C", "C", "F", "C", "C", "H", "H", "H", "H", "H", "H", "H", "H", "H", "H"],
 "positions": [[0.0536, 0.3195, -0.149], [0.0899, 0.2433, -0.0699], [0.1336, 0.1453, 0.0301], [0.2043, 0.0298, -0.0409], [0.2732, -0.0649, 0.0532], [0.2832, -0.0474, 0.1721], [0.0143, 0.1006, 0.1178], [-0.0813, 0.0083, 0.0472], [-0.1719, 0.0563, -0.0476], [-0.2567, -0.0303, -0.1157], [-0.25, -0.1655, -0.0873], [-0.3318, -0.2496, -0.1526], [-0.1624, -0.2169, 0.0065], [-0.0782, -0.1287, 0.0733], [0.2055, 0.1953, 0.0952], [0.2802, 0.0677, -0.1098], [0.134, -0.0273, -0.1021], [0.3172, -0.1543, 0.0057], [0.0555, 0.0507, 0.2053], [-0.0377, 0.19, 0.1522], [-0.1764, 0.1622, -0.069], [-0.3273, 0.0056, -0.1891], [-0.1612, -0.3229, 0.0264], [-0.0095, -0.1671, 0.1477]]}

Bonds of each atom but hydrogen, with their lengths:
N1: C2 0.1157
C2: N1 0.1157, C3 0.1467
C3: C2 0.1467, C4 0.1529, C7 0.1547, H15 0.1091
C4: C3 0.1529, C5 0.1502, H16 0.1093, H17 0.1093
C5: C4 0.1502, O6 0.1206, H18 0.1104
O6: C5 0.1206
C7: C3 0.1547, C8 0.1505, H19 0.1088, H20 0.1090
C8: C7 0.1505, C9 0.1396, C14 0.1395
C9: C8 0.1396, C10 0.1390, H21 0.1081
C10: C9 0.1390, C11 0.1383, H22 0.1080
C11: C10 0.1383, F12 0.1343, C13 0.1383
F12: C11 0.1343
C13: C11 0.1383, C14 0.1390, H23 0.1079
C14: C8 0.1395, C13 0.1390, H24 0.1083

# COC1=C[C@H](c2ccc(Cl)cc2)C1

{"atoms": ["C", "O", "C", "C", "C", "C", "C", "C", "C", "Cl", "C", "C", "C", "H", "H", "H", "H", "H", "H", "H", "H", "H", "H", "H"],
 "positions": [[0.0262, 0.1133, 0.3948], [-0.0881, 0.0826, 0.3161], [-0.0586, 0.0107, 0.2074], [0.0524, -0.0406, 0.1515], [-0.0264, -0.1037, 0.0377], [0.0037, -0.0573, -0.102], [0.0313, 0.0769, -0.1286], [0.057, 0.1207, -0.2578], [0.0553, 0.0289, -0.3621], [0.0878, 0.0828, -0.5235], [0.0284, -0.1052, -0.3387], [0.0028, -0.1471, -0.2086], [-0.1546, -0.0412, 0.1047], [-0.0087, 0.1724, 0.4787], [0.0734, 0.0217, 0.4304], [0.0983, 0.1706, 0.3362], [0.1577, -0.0397, 0.1751], [-0.0284, -0.2127, 0.0403], [0.0336, 0.1478, -0.0469], [0.0786, 0.2246, -0.2781], [0.0279, -0.1751, -0.4208], [-0.018, -0.2516, -0.1899], [-0.2034, 0.0346, 0.0437], [-0.2279, -0.1133, 0.1406]]}

Bonds of each atom but hydrogen, with their lengths:
C1: O2 0.1421, H14 0.1084, H15 0.1090, H16 0.1092
O2: C1 0.1421, C3 0.1336
C3: O2 0.1336, C4 0.1345, C13 0.1499
C4: C3 0.1345, C5 0.1521, H17 0.1079
C5: C4 0.1521, C6 0.1502, C13 0.1576, H18 0.1090
C6: C5 0.1502, C7 0.1396, C12 0.1394
C7: C6 0.1396, C8 0.1388, H19 0.1082
C8: C7 0.1388, C9 0.1390, H20 0.1080
C9: C8 0.1390, Cl10 0.1732, C11 0.1388
Cl10: C9 0.1732
C11: C9 0.1388, C12 0.1391, H21 0.1078
C12: C6 0.1394, C11 0.1391, H22 0.1082
C13: C3 0.1499, C5 0.1576, H23 0.1088, H24 0.1089

# C=C/C=C(\Cl)C(=O)CCO

{"atoms": ["C", "C", "C", "C", "Cl", "C", "O", "C", "C", "O", "H", "H", "H", "H", "H", "H", "H", "H", "H"],
 "positions": [[-0.0646, -0.0478, 0.4095], [0.0175, -0.0165, 0.3083], [-0.0267, -0.0181, 0.1709], [0.0471, 0.013, 0.063], [0.2127, 0.0618, 0.0771], [-0.0114, 0.0069, -0.0743], [-0.1266, -0.0301, -0.0882], [0.0738, 0.0464, -0.1921], [-0.0037, 0.0403, -0.3224], [-0.0453, -0.0911, -0.3537], [-0.0303, -0.0467, 0.5119], [-0.1676, -0.0751, 0.3916], [0.1203, 0.0106, 0.3281], [-0.1291, -0.0468, 0.1499], [0.1136, 0.1467, -0.1748], [0.1602, -0.0203, -0.196], [-0.0895, 0.108, -0.3175], [0.0602, 0.073, -0.4041], [-0.1109, -0.1144, -0.2875]]}

Bonds of each atom but hydrogen, with their lengths:
C1: C2 0.1340, H11 0.1080, H12 0.1080
C2: C1 0.1340, C3 0.1443, H13 0.1081
C3: C2 0.1443, C4 0.1344, H14 0.1084
C4: C3 0.1344, Cl5 0.1732, C6 0.1494
Cl5: C4 0.1732
C6: C4 0.1494, O7 0.1218, C8 0.1507
O7: C6 0.1218
C8: C6 0.1507, C9 0.1517, H15 0.1093, H16 0.1092
C9: C8 0.1517, O10 0.1413, H17 0.1094, H18 0.1088
O10: C9 0.1413, H19 0.0961

# N#CC[C@H]1CCC=C1C#N

{"atoms": ["N", "C", "C", "C", "C", "C", "C", "C", "C", "N", "H", "H", "H", "H", "H", "H", "H", "H"],
 "positions": [[-0.0055, -0.3674, -0.0923], [0.0403, -0.2614, -0.0889], [0.094, -0.1255, -0.0826], [-0.0157, -0.0245, -0.0486], [-0.0808, -0.047, 0.0889], [-0.1136, 0.0934, 0.1426], [-0.017, 0.1813, 0.0686], [0.0366, 0.1169, -0.0358], [0.1279, 0.1726, -0.1303], [0.2029, 0.2115, -0.2096], [0.1402, -0.1016, -0.1784], [0.1724, -0.1225, -0.0067], [-0.0907, -0.0276, -0.1281], [-0.0077, -0.0942, 0.1546], [-0.1675, -0.1125, 0.0835], [-0.1027, 0.1007, 0.2507], [-0.216, 0.1232, 0.1188], [0.003, 0.2844, 0.0937]]}

Bonds of each atom but hydrogen, with their lengths:
N1: C2 0.1155
C2: N1 0.1155, C3 0.1463
C3: C2 0.1463, C4 0.1529, H11 0.1090, H12 0.1092
C4: C3 0.1529, C5 0.1538, C8 0.1513, H13 0.1093
C5: C4 0.1538, C6 0.1539, H14 0.1090, H15 0.1088
C6: C5 0.1539, C7 0.1501, H16 0.1089, H17 0.1093
C7: C6 0.1501, C8 0.1339, H18 0.1080
C8: C4 0.1513, C7 0.1339, C9 0.1427
C9: C8 0.1427, N10 0.1159
N10: C9 0.1159

# CP(C)CC(O)(O)C#N

{"atoms": ["C", "P", "C", "C", "C", "O", "O", "C", "N", "H", "H", "H", "H", "H", "H", "H", "H", "H", "H"],
 "positions": [[0.1351, 0.1016, 0.1318], [0.1197, -0.0175, -0.0063], [0.1931, 0.0813, -0.1421], [-0.0586, 0.0036, -0.0517], [-0.1455, -0.0995, 0.0193], [-0.1374, -0.0717, 0.1567], [-0.1077, -0.2306, -0.0091], [-0.2868, -0.0877, -0.0261], [-0.3963, -0.0733, -0.0599], [0.2401, 0.1108, 0.1593], [0.0796, 0.0644, 0.2175], [0.0968, 0.2, 0.1042], [0.2997, 0.094, -0.1233], [0.1816, 0.0285, -0.2366], [0.1469, 0.1797, -0.15], [-0.0946, 0.104, -0.0288], [-0.0681, -0.0132, -0.1591], [-0.186, -0.1406, 0.2031], [-0.0115, -0.234, 0.0011]]}

Bonds of each atom but hydrogen, with their lengths:
C1: P2 0.1830, H10 0.1089, H11 0.1087, H12 0.1091
P2: C1 0.1830, C3 0.1833, C4 0.1852
C3: P2 0.1833, H13 0.1090, H14 0.1089, H15 0.1090
C4: P2 0.1852, C5 0.1524, H16 0.1091, H17 0.1091
C5: C4 0.1524, O6 0.1404, O7 0.1394, C8 0.1489
O6: C5 0.1404, H18 0.0962
O7: C5 0.1394, H19 0.0968
C8: C5 0.1489, N9 0.1155
N9: C8 0.1155

# Sc1cccnc1

{"atoms": ["S", "C", "C", "C", "C", "N", "C", "H", "H", "H", "H", "H"],
 "positions": [[-0.1757, -0.2071, -0.0067], [-0.0651, -0.0702, -0.0022], [0.0716, -0.093, -0.0149], [0.1575, 0.0157, -0.0124], [0.1042, 0.1432, 0.0031], [-0.0267, 0.1664, 0.0155], [-0.1086, 0.0616, 0.0123], [-0.2855, -0.1379, 0.0252], [0.1098, -0.1937, -0.026], [0.2643, 0.0021, -0.0217], [0.1686, 0.23, 0.0057], [-0.2144, 0.0831, 0.0221]]}

Bonds of each atom but hydrogen, with their lengths:
S1: C2 0.1761, H8 0.1336
C2: S1 0.1761, C3 0.1392, C7 0.1395
C3: C2 0.1392, C4 0.1386, H9 0.1083
C4: C3 0.1386, C5 0.1391, H10 0.1081
C5: C4 0.1391, N6 0.1335, H11 0.1081
N6: C5 0.1335, C7 0.1330
C7: C2 0.1395, N6 0.1330, H12 0.1084